Conformers (calculated, isolated molecules, atoms numbered as in the SMILES, hydrogens last, machine-learned potential, ±0.004 eV)

c1ccc(-c2ccncc2C2CC2)cc1:

conformer  shape                                  relative energy (eV)
1          C3-C4-C5-C6 130°; C9-C10-C11-C12 120°  0.000
2          C3-C4-C5-C6 -82°; C9-C10-C11-C12 155°  0.123

c1ccc(Cc2cnccc2C2CC2)cc1:

conformer  shape                                                      relative energy (eV)
1          C3-C4-C5-C6 -40°; C4-C5-C6-C7 113°; C10-C11-C12-C13 33°    0.000
2          C3-C4-C5-C6 -46°; C4-C5-C6-C7 114°; C10-C11-C12-C13 -74°   0.001
3          C3-C4-C5-C6 -140°; C4-C5-C6-C7 -105°; C10-C11-C12-C13 22°  0.011
4          C3-C4-C5-C6 -77°; C4-C5-C6-C7 -17°; C10-C11-C12-C13 24°    0.068